A distorted molecule, calculated forces (meV/Å, ±9) and positions (Å). Atoms in the order of the SMILES, hydrogens last

# CC(C)(C)/C=C/C=C\C=C\C=O

Energy above the relaxed shape: 2413 meV

28
forces, positions
C -3854 10 2031 -1.434 -1.547 -1.207
C -32 -60 -722 -1.352 -1.931 0.269
C -1234 288 -90 -2.729 -1.827 0.961
C 1027 2917 4771 -0.801 -3.372 0.346
C -84 -1450 4270 -0.435 -0.990 0.936
C 1850 3731 -3129 0.229 0.037 0.518
C -937 -1933 4486 1.157 0.956 1.225
C -2710 -2721 -4179 1.851 2.080 0.957
C -2309 -3940 3682 1.830 2.541 -0.449
C 4426 7390 -3322 2.495 3.527 -0.810
C 4848 3440 5035 2.449 4.073 -2.266
O -1715 -1906 320 3.143 5.042 -2.621
H 568 220 -588 -1.922 -0.570 -1.214
H -79 -304 -511 -2.180 -2.210 -1.624
H 2387 121 -1338 -0.554 -1.650 -1.710
H 854 1431 655 -3.430 -2.626 0.511
H -142 270 -945 -2.618 -2.066 2.053
H 952 -2358 49 -3.201 -0.739 0.874
H 1540 -364 -1182 0.145 -3.395 -0.079
H -2290 -2501 -1669 -1.468 -4.042 0.019
H -299 288 -1456 -0.619 -3.623 1.458
H -152 -465 -872 -0.316 -1.117 2.049
H 148 -182 -227 0.065 0.335 -0.515
H 148 614 -1983 1.190 0.630 2.355
H 1596 1468 1844 2.391 2.525 1.688
H -785 -838 -575 1.218 2.056 -1.155
H -695 -680 -718 3.155 4.126 -0.124
H -3030 -2484 -3632 1.885 3.508 -2.837

Bond to hydrogen, length, relaxed length, force on H away from its neighbour:
C1–H13 1.092 1.090 -53
C1–H14 1.082 1.089 438
C1–H15 1.019 1.091 2710
C3–H16 1.154 1.091 -1765
C3–H17 1.123 1.090 -990
C3–H18 1.189 1.090 -2539
C4–H19 1.037 1.090 1897
C4–H20 1.000 1.091 3748
C4–H21 1.154 1.091 -1512
C5–H22 1.127 1.088 -825
C6–H23 1.088 1.081 143
C7–H24 1.177 1.085 -2071
C8–H25 1.012 1.084 2829
C9–H26 1.053 1.085 1228
C10–H27 1.125 1.083 -1208
C11–H28 0.982 1.105 5284